Conformers, computed (isolated molecules, atoms numbered as in the SMILES, hydrogens last, machine-learned potential, ±0.1 kcal/mol):

C#CCC[C@@H](N=O)OC(F)(F)F

{"conformer": "1", "shape": "C2-C3-C4-C5 -62°; C3-C4-C5-N6 170°; C4-C5-N6-O7 120°; C4-C5-O8-C9 145°; C5-O8-C9-F10 51°", "energy_above_the_lowest_kcal_per_mol": 0.00}
{"conformer": "2", "shape": "C2-C3-C4-C5 -180°; C3-C4-C5-N6 172°; C4-C5-N6-O7 119°; C4-C5-O8-C9 145°; C5-O8-C9-F10 172°", "energy_above_the_lowest_kcal_per_mol": 1.08}
{"conformer": "3", "shape": "C2-C3-C4-C5 62°; C3-C4-C5-N6 66°; C4-C5-N6-O7 124°; C4-C5-O8-C9 143°; C5-O8-C9-F10 172°", "energy_above_the_lowest_kcal_per_mol": 1.19}
{"conformer": "4", "shape": "C2-C3-C4-C5 179°; C3-C4-C5-N6 64°; C4-C5-N6-O7 121°; C4-C5-O8-C9 144°; C5-O8-C9-F10 -67°", "energy_above_the_lowest_kcal_per_mol": 2.21}
{"conformer": "5", "shape": "C2-C3-C4-C5 72°; C3-C4-C5-N6 165°; C4-C5-N6-O7 120°; C4-C5-O8-C9 144°; C5-O8-C9-F10 55°", "energy_above_the_lowest_kcal_per_mol": 2.68}

O=S(=O)(N[C@@H]1CCSCS1)[C@@H]1CC[C@H]2CCNCN[C@@H]2S1

{"conformer": "1", "shape": "O1-S2-N4-C5 18°; S2-N4-C5-C6 -109°; O1-S2-C11-C12 -51°; N4 on C5 equatorial; S2 on C11 equatorial; C15 on C14 equatorial; N19 on C20 equatorial", "energy_above_the_lowest_kcal_per_mol": 0.00}
{"conformer": "2", "shape": "O1-S2-N4-C5 -148°; S2-N4-C5-C6 -140°; O1-S2-C11-C12 -51°; N4 on C5 equatorial; S2 on C11 equatorial; C15 on C14 equatorial; N19 on C20 equatorial", "energy_above_the_lowest_kcal_per_mol": 0.19}
{"conformer": "3", "shape": "O1-S2-N4-C5 -171°; S2-N4-C5-C6 -109°; O1-S2-C11-C12 65°; N4 on C5 equatorial; S2 on C11 equatorial; C15 on C14 equatorial; N19 on C20 equatorial", "energy_above_the_lowest_kcal_per_mol": 1.09}
{"conformer": "4", "shape": "O1-S2-N4-C5 -6°; S2-N4-C5-C6 -73°; O1-S2-C11-C12 -63°; N4 on C5 equatorial; S2 on C11 equatorial; C15 on C14 equatorial; N19 on C20 equatorial", "energy_above_the_lowest_kcal_per_mol": 2.71}
{"conformer": "5", "shape": "O1-S2-N4-C5 148°; S2-N4-C5-C6 -87°; O1-S2-C11-C12 -59°; N4 on C5 equatorial; S2 on C11 equatorial; C15 on C14 equatorial; N19 on C20 equatorial", "energy_above_the_lowest_kcal_per_mol": 3.65}

O=S(=O)(N[C@@H]1CCSCS1)[C@@H]1CC[C@H]2CCNCN[C@H]2S1

{"conformer": "1", "shape": "O1-S2-N4-C5 177°; S2-N4-C5-C6 -136°; O1-S2-C11-C12 -46°", "energy_above_the_lowest_kcal_per_mol": 0.00}
{"conformer": "2", "shape": "O1-S2-N4-C5 -144°; S2-N4-C5-C6 -71°; O1-S2-C11-C12 66°; N4 on C5 axial; S2 on C11 equatorial; C15 on C14 equatorial; N19 on C20 axial", "energy_above_the_lowest_kcal_per_mol": 0.11}
{"conformer": "3", "shape": "O1-S2-N4-C5 146°; S2-N4-C5-C6 -89°; O1-S2-C11-C12 -63°", "energy_above_the_lowest_kcal_per_mol": 0.25}
{"conformer": "4", "shape": "O1-S2-N4-C5 167°; S2-N4-C5-C6 -145°; O1-S2-C11-C12 56°", "energy_above_the_lowest_kcal_per_mol": 0.69}
{"conformer": "5", "shape": "O1-S2-N4-C5 161°; S2-N4-C5-C6 -108°; O1-S2-C11-C12 176°", "energy_above_the_lowest_kcal_per_mol": 3.39}